**Bond strengths of CS(=O)(=O)c1ccc2nc(C(=O)O)[nH]c2c1, computed (gas phase, 298.15 K, ±3 kJ/mol)**

| bond | radicals formed | bond dissociation enthalpy (kJ/mol) |
| --- | --- | --- |
| C-S | methyl radical ([CH3]) + O=C(O)c1nc2ccc([S](=O)=O)cc2[nH]1 | 301.7 |
| C-S | C[S](=O)=O + O=C(O)c1nc2cc[c]cc2[nH]1 | 347.6 |
| C-H | [CH2]S(=O)(=O)c1ccc2nc(C(=O)O)[nH]c2c1 + hydrogen atom ([H]) | 436.2 |
| N-H | CS(=O)(=O)c1ccc2c(c1)[N]C(C(=O)O)=N2 + hydrogen atom ([H]) | 452.9 |
| C-C | CS(=O)(=O)c1ccc2n[c][nH]c2c1 + O=[C]O | 461.8 |
| C-O | CS(=O)(=O)c1ccc2nc([C]=O)[nH]c2c1 + hydroxyl radical ([OH]) | 472.7 |
| O-H | CS(=O)(=O)c1ccc2nc(C([O])=O)[nH]c2c1 + hydrogen atom ([H]) | 478.6 |
| C-H | CS(=O)(=O)c1[c]cc2nc(C(=O)O)[nH]c2c1 + hydrogen atom ([H]) | 480.5 |
| C-H | CS(=O)(=O)c1c[c]c2nc(C(=O)O)[nH]c2c1 + hydrogen atom ([H]) | 482.8 |
| C-H | CS(=O)(=O)c1[c]c2[nH]c(C(=O)O)nc2cc1 + hydrogen atom ([H]) | 485.8 |